Reaction thermochemistry (computed, isolated molecules, 298.15 K, ±3 kJ/mol):

{"reaction": "COc1ccnc(SC)c1 + O[N+](=O)[O-] (nitric acid) = COc1cc(SC)ncc1[N+](=O)[O-] + O (water)", "type": "nitration of the aromatic ring with nitric acid", "delta_h_kj_per_mol": -98.9, "gibbs_energy_of_reaction_kj_per_mol": -93.4, "log10_k": 16.4}
{"reaction": "COc1ccnc(SC)c1 + OO (hydrogen peroxide) = COc1ccnc(S(C)=O)c1 + O (water)", "type": "oxidation of the sulfur atom with hydrogen peroxide", "delta_h_kj_per_mol": -208.8, "gibbs_energy_of_reaction_kj_per_mol": -201.8, "log10_k": 35.4}
{"reaction": "COc1ccnc(SC)c1 + ClCl (chlorine) = COc1ccnc(SC)c1Cl + Cl (hydrogen chloride)", "type": "chlorination of the aromatic ring", "delta_h_kj_per_mol": -110.6, "gibbs_energy_of_reaction_kj_per_mol": -107.4, "log10_k": 18.8}
{"reaction": "COc1ccnc(SC)c1 + O[N+](=O)[O-] (nitric acid) = COc1cc(SC)nc([N+](=O)[O-])c1 + O (water)", "type": "nitration of the aromatic ring with nitric acid", "delta_h_kj_per_mol": -122.7, "gibbs_energy_of_reaction_kj_per_mol": -116.8, "log10_k": 20.5}
{"reaction": "COc1ccnc(SC)c1 + ClCl (chlorine) = CSc1cc(OCCl)ccn1 + Cl (hydrogen chloride)", "type": "chlorination of a saturated carbon", "delta_h_kj_per_mol": -122.2, "gibbs_energy_of_reaction_kj_per_mol": -119.4, "log10_k": 20.9}
{"reaction": "COc1ccnc(SC)c1 + ClCl (chlorine) = COc1ccnc(SCCl)c1 + Cl (hydrogen chloride)", "type": "chlorination of a saturated carbon", "delta_h_kj_per_mol": -109.6, "gibbs_energy_of_reaction_kj_per_mol": -105.6, "log10_k": 18.5}
{"reaction": "COc1ccnc(SC)c1 + ClCl (chlorine) = COc1cc(SC)ncc1Cl + Cl (hydrogen chloride)", "type": "chlorination of the aromatic ring", "delta_h_kj_per_mol": -111.6, "gibbs_energy_of_reaction_kj_per_mol": -109.5, "log10_k": 19.2}
{"reaction": "COc1ccnc([N+](=O)[O-])c1 + ClCl (chlorine) = COc1cc([N+](=O)[O-])ncc1Cl + Cl (hydrogen chloride)", "type": "chlorination of the aromatic ring", "delta_h_kj_per_mol": -109.5, "gibbs_energy_of_reaction_kj_per_mol": -107.4, "log10_k": 18.8}
{"reaction": "COc1ccnc([N+](=O)[O-])c1 + ClCl (chlorine) = COc1cc(Cl)nc([N+](=O)[O-])c1 + Cl (hydrogen chloride)", "type": "chlorination of the aromatic ring", "delta_h_kj_per_mol": -121.7, "gibbs_energy_of_reaction_kj_per_mol": -119.7, "log10_k": 21.0}
{"reaction": "COc1ccnc([N+](=O)[O-])c1 + O[N+](=O)[O-] (nitric acid) = COc1cc([N+](=O)[O-])ncc1[N+](=O)[O-] + O (water)", "type": "nitration of the aromatic ring with nitric acid", "delta_h_kj_per_mol": -86.4, "gibbs_energy_of_reaction_kj_per_mol": -81.5, "log10_k": 14.3}
{"reaction": "COc1ccnc([N+](=O)[O-])c1 + O[N+](=O)[O-] (nitric acid) = COc1ccnc([N+](=O)[O-])c1[N+](=O)[O-] + O (water)", "type": "nitration of the aromatic ring with nitric acid", "delta_h_kj_per_mol": -65.0, "gibbs_energy_of_reaction_kj_per_mol": -59.7, "log10_k": 10.5}
{"reaction": "COc1ccnc([N+](=O)[O-])c1 + 3 [H][H] (hydrogen) = COc1ccnc(N)c1 + 2 O (water)", "type": "reduction of the nitro group with hydrogen", "delta_h_kj_per_mol": -489.2, "gibbs_energy_of_reaction_kj_per_mol": -475.2, "log10_k": 83.2}
{"reaction": "COc1ccnc([N+](=O)[O-])c1 + ClCl (chlorine) = O=[N+]([O-])c1cc(OCCl)ccn1 + Cl (hydrogen chloride)", "type": "chlorination of a saturated carbon", "delta_h_kj_per_mol": -118.6, "gibbs_energy_of_reaction_kj_per_mol": -116.1, "log10_k": 20.3}
{"reaction": "COc1ccncc1 + ClCl (chlorine) = COc1ccnc(Cl)c1 + Cl (hydrogen chloride)", "type": "chlorination of the aromatic ring", "delta_h_kj_per_mol": -130.0, "gibbs_energy_of_reaction_kj_per_mol": -127.9, "log10_k": 22.4}
{"reaction": "COc1ccncc1 + ClCl (chlorine) = ClCOc1ccncc1 + Cl (hydrogen chloride)", "type": "chlorination of a saturated carbon", "delta_h_kj_per_mol": -122.8, "gibbs_energy_of_reaction_kj_per_mol": -120.4, "log10_k": 21.1}
{"reaction": "COc1ccncc1 + O[N+](=O)[O-] (nitric acid) = COc1ccnc([N+](=O)[O-])c1 + O (water)", "type": "nitration of the aromatic ring with nitric acid", "delta_h_kj_per_mol": -122.6, "gibbs_energy_of_reaction_kj_per_mol": -117.1, "log10_k": 20.5}
{"reaction": "COc1ccncc1 + O[N+](=O)[O-] (nitric acid) = COc1ccncc1[N+](=O)[O-] + O (water)", "type": "nitration of the aromatic ring with nitric acid", "delta_h_kj_per_mol": -97.2, "gibbs_energy_of_reaction_kj_per_mol": -92.1, "log10_k": 16.1}
{"reaction": "COc1ccncc1 + ClCl (chlorine) = COc1ccncc1Cl + Cl (hydrogen chloride)", "type": "chlorination of the aromatic ring", "delta_h_kj_per_mol": -112.8, "gibbs_energy_of_reaction_kj_per_mol": -110.7, "log10_k": 19.4}
{"reaction": "CS(=O)(=O)c1cc(C(F)(F)F)ccn1 + O[N+](=O)[O-] (nitric acid) = CS(=O)(=O)c1cc(C(F)(F)F)c([N+](=O)[O-])cn1 + O (water)", "type": "nitration of the aromatic ring with nitric acid", "delta_h_kj_per_mol": -77.4, "gibbs_energy_of_reaction_kj_per_mol": -70.8, "log10_k": 12.4}
{"reaction": "CS(=O)(=O)c1cc(C(F)(F)F)ccn1 + C (methane) = Cc1ccnc(S(C)(=O)=O)c1 + FC(F)F (fluoroform)", "type": "exchange of groups with methane", "delta_h_kj_per_mol": 4.0, "gibbs_energy_of_reaction_kj_per_mol": -6.6, "log10_k": 1.2}
{"reaction": "CS(=O)(=O)c1cc(C(F)(F)F)ccn1 + ClCl (chlorine) = CS(=O)(=O)c1cc(C(F)(F)F)cc(Cl)n1 + Cl (hydrogen chloride)", "type": "chlorination of the aromatic ring", "delta_h_kj_per_mol": -121.3, "gibbs_energy_of_reaction_kj_per_mol": -119.0, "log10_k": 20.8}
{"reaction": "CS(=O)(=O)c1cc(C(F)(F)F)ccn1 + ClCl (chlorine) = CS(=O)(=O)c1nccc(C(F)(F)F)c1Cl + Cl (hydrogen chloride)", "type": "chlorination of the aromatic ring", "delta_h_kj_per_mol": -88.9, "gibbs_energy_of_reaction_kj_per_mol": -84.9, "log10_k": 14.9}
{"reaction": "CS(=O)(=O)c1cc(C(F)(F)F)ccn1 + O[N+](=O)[O-] (nitric acid) = CS(=O)(=O)c1nccc(C(F)(F)F)c1[N+](=O)[O-] + O (water)", "type": "nitration of the aromatic ring with nitric acid", "delta_h_kj_per_mol": -57.1, "gibbs_energy_of_reaction_kj_per_mol": -49.0, "log10_k": 8.6}
{"reaction": "CS(=O)(=O)c1cc(C(F)(F)F)ccn1 + ClCl (chlorine) = O=S(=O)(CCl)c1cc(C(F)(F)F)ccn1 + Cl (hydrogen chloride)", "type": "chlorination of a saturated carbon", "delta_h_kj_per_mol": -96.3, "gibbs_energy_of_reaction_kj_per_mol": -92.9, "log10_k": 16.3}
{"reaction": "CS(=O)(=O)c1cc(C2CC2)ccn1 + O[N+](=O)[O-] (nitric acid) = CS(=O)(=O)c1cc(C2CC2)cc([N+](=O)[O-])n1 + O (water)", "type": "nitration of the aromatic ring with nitric acid", "delta_h_kj_per_mol": -115.1, "gibbs_energy_of_reaction_kj_per_mol": -109.4, "log10_k": 19.2}
{"reaction": "CS(=O)(=O)c1cc(C2CC2)ccn1 + ClCl (chlorine) = CS(=O)(=O)c1cc(C2(Cl)CC2)ccn1 + Cl (hydrogen chloride)", "type": "chlorination of a saturated carbon", "delta_h_kj_per_mol": -108.8, "gibbs_energy_of_reaction_kj_per_mol": -105.5, "log10_k": 18.5}
{"reaction": "CS(=O)(=O)c1cc(C2CC2)ccn1 + ClCl (chlorine) = CS(=O)(=O)c1cc(C2CC2)cc(Cl)n1 + Cl (hydrogen chloride)", "type": "chlorination of the aromatic ring", "delta_h_kj_per_mol": -122.7, "gibbs_energy_of_reaction_kj_per_mol": -120.7, "log10_k": 21.1}
{"reaction": "CS(=O)(=O)c1cc(C2CC2)ccn1 + ClCl (chlorine) = CS(=O)(=O)c1nccc(C2CC2)c1Cl + Cl (hydrogen chloride)", "type": "chlorination of the aromatic ring", "delta_h_kj_per_mol": -95.9, "gibbs_energy_of_reaction_kj_per_mol": -93.0, "log10_k": 16.3}
{"reaction": "CS(=O)(=O)c1cc(C2CC2)ccn1 + [H][H] (hydrogen) = CC(C)c1ccnc(S(C)(=O)=O)c1", "type": "opening of the three-membered ring with hydrogen", "delta_h_kj_per_mol": -150.3, "gibbs_energy_of_reaction_kj_per_mol": -117.3, "log10_k": 20.5}
{"reaction": "CS(=O)(=O)c1cc(C2CC2)ccn1 + O[N+](=O)[O-] (nitric acid) = CS(=O)(=O)c1cc(C2CC2)c([N+](=O)[O-])cn1 + O (water)", "type": "nitration of the aromatic ring with nitric acid", "delta_h_kj_per_mol": -96.6, "gibbs_energy_of_reaction_kj_per_mol": -91.2, "log10_k": 16.0}
{"reaction": "CS(=O)(=O)c1cc(C2CC2)ccn1 + [H][H] (hydrogen) = CCCc1ccnc(S(C)(=O)=O)c1", "type": "opening of the three-membered ring with hydrogen", "delta_h_kj_per_mol": -146.8, "gibbs_energy_of_reaction_kj_per_mol": -115.4, "log10_k": 20.2}
{"reaction": "CS(=O)(=O)c1cc(C2CC2)ccn1 + ClCl (chlorine) = O=S(=O)(CCl)c1cc(C2CC2)ccn1 + Cl (hydrogen chloride)", "type": "chlorination of a saturated carbon", "delta_h_kj_per_mol": -90.0, "gibbs_energy_of_reaction_kj_per_mol": -87.5, "log10_k": 15.3}
{"reaction": "CS(=O)(=O)c1cc(C=O)ccn1 + ClCl (chlorine) = O=Cc1ccnc(S(=O)(=O)CCl)c1 + Cl (hydrogen chloride)", "type": "chlorination of a saturated carbon", "delta_h_kj_per_mol": -96.5, "gibbs_energy_of_reaction_kj_per_mol": -93.4, "log10_k": 16.4}
{"reaction": "CS(=O)(=O)c1cc(C=O)ccn1 + NO (hydroxylamine) = CS(=O)(=O)c1cc(C=NO)ccn1 + O (water)", "type": "oxime formation", "delta_h_kj_per_mol": -61.5, "gibbs_energy_of_reaction_kj_per_mol": -55.6, "log10_k": 9.7}
{"reaction": "CS(=O)(=O)c1cc(C=O)ccn1 + CN (methylamine) = CN=Cc1ccnc(S(C)(=O)=O)c1 + O (water)", "type": "imine formation with methylamine", "delta_h_kj_per_mol": -32.2, "gibbs_energy_of_reaction_kj_per_mol": -26.6, "log10_k": 4.7}
{"reaction": "CS(=O)(=O)c1cc(C=O)ccn1 + CO (methanol) = COC(O)c1ccnc(S(C)(=O)=O)c1", "type": "addition of methanol to the carbonyl group", "delta_h_kj_per_mol": -46.3, "gibbs_energy_of_reaction_kj_per_mol": 7.6, "log10_k": -1.3}
{"reaction": "CS(=O)(=O)c1cc(C=O)ccn1 + O (water) = CS(=O)(=O)c1cc(C(O)O)ccn1", "type": "hydration of the carbonyl group", "delta_h_kj_per_mol": -25.4, "gibbs_energy_of_reaction_kj_per_mol": 22.8, "log10_k": -4.0}
{"reaction": "CS(=O)(=O)c1cc(C=O)ccn1 + O[N+](=O)[O-] (nitric acid) = CS(=O)(=O)c1nccc(C=O)c1[N+](=O)[O-] + O (water)", "type": "nitration of the aromatic ring with nitric acid", "delta_h_kj_per_mol": -66.1, "gibbs_energy_of_reaction_kj_per_mol": -59.6, "log10_k": 10.4}
{"reaction": "CS(=O)(=O)c1cc(C=O)ccn1 + C#N (hydrogen cyanide) = CS(=O)(=O)c1cc(C(O)C#N)ccn1", "type": "addition of hydrogen cyanide to the carbonyl group", "delta_h_kj_per_mol": -40.0, "gibbs_energy_of_reaction_kj_per_mol": 6.7, "log10_k": -1.2}
{"reaction": "CS(=O)(=O)c1cc(C=O)ccn1 + ClCl (chlorine) = CS(=O)(=O)c1nccc(C=O)c1Cl + Cl (hydrogen chloride)", "type": "chlorination of the aromatic ring", "delta_h_kj_per_mol": -94.2, "gibbs_energy_of_reaction_kj_per_mol": -91.3, "log10_k": 16.0}